**Calculated electron affinities of radicals (isolated molecules, 298.15 K, ±0.5 kcal/mol)**

radical,anion,electron affinity (kcal/mol)
[O-][O+]=C[C]1CC1,[O-][O+]=C[C-]1CC1,37.7
[O]CC=CC(=O)Br,O=C(Br)C=CC[O-],64.3
CCOC(=O)[CH]C(=O)O,CCOC(=O)[CH-]C(=O)O,71.1
CCOC(=O)CC([O])=O,CCOC(=O)CC(=O)[O-],87.6